## Bond lengths and angles (computed, gas phase, atoms numbered as in the SMILES, hydrogens last)

### O=S(=O)(Nc1ncc(NO)c(CO)n1)c1ccncn1

bond	length (Å)
O1=S2	1.421
S2=O3	1.423
S2-N4	1.641
N4-C5	1.394
C5:N6	1.323
N6:C7	1.337
C7:C8	1.388
C8-N9	1.411
N9-O10	1.421
C8:C11	1.396
C11-C12	1.505
C12-O13	1.400
C11:N14	1.326
S2-C15	1.785
C15:C16	1.382
C16:C17	1.390
C17:N18	1.333
N18:C19	1.333
C19:N20	1.333
N14:C5	1.329
N20:C15	1.327
N4-H21	1.009
C7-H22	1.079
N9-H23	1.014
O10-H24	0.961
C12-H25	1.096
C12-H26	1.096
O13-H27	0.968
C16-H28	1.079
C17-H29	1.082
C19-H30	1.081

angle	value (degrees)
O1-S2-O3	121.6
O1-S2-N4	110.4
O1-S2-C15	106.5
O3-S2-N4	104.5
O3-S2-C15	108.8
N4-S2-C15	103.7
S2-N4-C5	124.1
N4-C5-N6	115.8
N4-C5-N14	117.3
N6-C5-N14	126.9
C5-N6-C7	115.9
N6-C7-C8	122.4
C7-C8-N9	123.9
C7-C8-C11	116.6

### [SiH3]c1cccc(/C=C\S)c1

bond	length (Å)
Si1-C2	1.863
C2:C3	1.401
C3:C4	1.389
C4:C5	1.390
C5:C6	1.398
C6-C7	1.464
C7=C8	1.342
C8-S9	1.755
C6:C10	1.401
C10:C2	1.395
Si1-H11	1.476
Si1-H12	1.477
Si1-H13	1.476
C3-H14	1.083
C4-H15	1.081
C5-H16	1.080
C7-H17	1.084
C8-H18	1.080
S9-H19	1.336
C10-H20	1.084

angle	value (degrees)
Si1-C2-C3	121.0
Si1-C2-C10	120.9
C3-C2-C10	118.2
C2-C3-C4	120.6
C3-C4-C5	120.4
C4-C5-C6	120.5
C5-C6-C7	123.6
C5-C6-C10	118.2
C7-C6-C10	118.2
C6-C7-C8	129.0
C7-C8-S9	126.6
C6-C10-C2	122.2

### NCc1cnc(NC[C@@H]2CCC[C@H]3SCCCC[C@@H]23)n1C(N)=O

bond	length (Å)
N1-C2	1.474
C2-C3	1.485
C3:C4	1.356
C4:N5	1.381
N5:C6	1.310
C6-N7	1.354
N7-C8	1.453
C8-C9	1.535
C9-C10	1.527
C10-C11	1.522
C11-C12	1.522
C12-C13	1.529
C13-S14	1.823
S14-C15	1.826
C15-C16	1.521
C16-C17	1.546
C17-C18	1.530
C18-C19	1.530
C6:N20	1.395
N20-C21	1.407
C21-N22	1.348
C21=O23	1.220
N20:C3	1.418
C19-C9	1.535
C19-C13	1.532
N1-H24	1.012
N1-H25	1.012
C2-H26	1.091
C2-H27	1.092
C4-H28	1.077
N7-H29	1.008
C8-H30	1.092
C8-H31	1.089
C9-H32	1.094
C10-H33	1.091
C10-H34	1.097
C11-H35	1.091
C11-H36	1.093
C12-H37	1.091
C12-H38	1.095
C13-H39	1.089
C15-H40	1.089
C15-H41	1.089
C16-H42	1.090
C16-H43	1.092
C17-H44	1.093
C17-H45	1.091
C18-H46	1.092
C18-H47	1.092
C19-H48	1.101
N22-H49	1.021
N22-H50	1.004

angle	value (degrees)
N1-C2-C3	112.0
C2-C3-C4	128.0
C2-C3-N20	127.1
C4-C3-N20	104.7
C3-C4-N5	112.6
C4-N5-C6	104.9
N5-C6-N7	125.3
N5-C6-N20	112.3
N7-C6-N20	122.3
C6-N7-C8	117.8
N7-C8-C9	115.1
C8-C9-C10	109.6
C8-C9-C19	113.1
C10-C9-C19	110.8

### C#CC(C)(C)CC=O

bond	length (Å)
C1#C2	1.206
C2-C3	1.470
C3-C4	1.531
C3-C5	1.532
C3-C6	1.542
C6-C7	1.503
C7=O8	1.208
C1-H9	1.062
C4-H10	1.089
C4-H11	1.090
C4-H12	1.089
C5-H13	1.088
C5-H14	1.089
C5-H15	1.090
C6-H16	1.090
C6-H17	1.093
C7-H18	1.104

angle	value (degrees)
C1-C2-C3	179.8
C2-C3-C4	109.1
C2-C3-C5	109.6
C2-C3-C6	109.8
C4-C3-C5	109.7
C4-C3-C6	108.7
C5-C3-C6	110.0
C3-C6-C7	113.0
C6-C7-O8	123.9

### CP(C)C=C=CC=O

bond	length (Å)
C1-P2	1.830
P2-C3	1.838
P2-C4	1.828
C4=C5	1.303
C5=C6	1.317
C6-C7	1.471
C7=O8	1.210
C1-H9	1.090
C1-H10	1.089
C1-H11	1.089
C3-H12	1.090
C3-H13	1.089
C3-H14	1.090
C4-H15	1.085
C6-H16	1.082
C7-H17	1.104

angle	value (degrees)
C1-P2-C3	99.8
C1-P2-C4	100.4
C3-P2-C4	98.4
P2-C4-C5	123.9
C4-C5-C6	177.0
C5-C6-C7	120.1
C6-C7-O8	123.6